Enthalpies of isomers of C4H6BBrO4 (computed, gas phase, 298.15 K, machine-learned potential, ±0.8 kJ/mol)

| isomer | ΔH relative to the lowest isomer listed (kJ/mol) |
| --- | --- |
| O=C(Br)/C=C/[C@H](O)B(O)O | 3.2 |
| O=C(Br)/C=C\[C@H](O)B(O)O | 0.0 |